Computed bonds broken and formed (gas phase, 298.15 K, bond dissociation enthalpies in kJ/mol, from a machine-learned potential, ±2 kJ/mol)

ON=Cc1cncnc1 + water, O → ON=Cc1cncnc1O + hydrogen, [H][H]
Broken: C-H in ON=Cc1cncnc1 451.0, O-H in water, O 496.4
Formed: C-O in ON=Cc1cncnc1O 497.3, H-H in hydrogen, [H][H] 435.4
ΔH = 947.4 - 932.7 = 14.7 kJ/mol

O=CN1CCN([N+](=O)[O-])CC1 + chloromethane, CCl → acetaldehyde, CC=O + O=[N+]([O-])N1CCN(Cl)CC1
Broken: C-N in O=CN1CCN([N+](=O)[O-])CC1 390.1, C-Cl in chloromethane, CCl 349.7
Formed: C-C in acetaldehyde, CC=O 353.0, N-Cl in O=[N+]([O-])N1CCN(Cl)CC1 243.2
ΔH = 739.8 - 596.2 = 143.6 kJ/mol

C#CC1CC(C2CC2)CO1 + chlorine, ClCl → chloroacetylene, C#CCl + ClC1CC(C2CC2)CO1
Broken: C-C in C#CC1CC(C2CC2)CO1 492.6, Cl-Cl in chlorine, ClCl 242.0
Formed: C-Cl in chloroacetylene, C#CCl 458.6, C-Cl in ClC1CC(C2CC2)CO1 350.9
ΔH = 734.6 - 809.5 = -74.9 kJ/mol

C#CCCOC(=O)OCN + water, O → NCO + C#CCCOC(=O)O
Broken: C-O in C#CCCOC(=O)OCN 369.8, O-H in water, O 496.4
Formed: C-O in NCO 386.6, O-H in C#CCCOC(=O)O 462.3
ΔH = 866.2 - 848.9 = 17.3 kJ/mol

C#CCN(C)[N+](=O)[O-] + ammonia, N → CN(CN)[N+](=O)[O-] + acetylene, C#C
Broken: C-C in C#CCN(C)[N+](=O)[O-] 481.9, N-H in ammonia, N 448.6
Formed: C-N in CN(CN)[N+](=O)[O-] 342.0, C-H in acetylene, C#C 557.2
ΔH = 930.5 - 899.2 = 31.3 kJ/mol